## Bonds broken and formed, calculated (gas phase, 298.15 K, bond dissociation enthalpies in kJ/mol, from a machine-learned potential, ±2 kJ/mol)

CN(C)c1ccncc1C=O + S → O=Cc1cnccc1S + CNC; broken C-N in CN(C)c1ccncc1C=O 400.2, S-H in S 380.5; formed C-S in O=Cc1cnccc1S 378.7, N-H in CNC 392.6; ΔH 780.7 - 771.3 = 9.4 kJ/mol

N#CCCCCC(=O)N=[N+]=[N-] + F → N#CCF + CCCC(=O)N=[N+]=[N-]; broken C-C in N#CCCCCC(=O)N=[N+]=[N-] 351.7, F-H in F 570.3; formed C-F in N#CCF 412.9, C-H in CCCC(=O)N=[N+]=[N-] 426.1; ΔH 922.0 - 839.0 = 83.0 kJ/mol

N#CCC(N)CS + ClCl → N#CCC(N)C(S)Cl + Cl; broken C-H in N#CCC(N)CS 389.1, Cl-Cl in ClCl 242.0; formed C-Cl in N#CCC(N)C(S)Cl 319.1, H-Cl in Cl 431.1; ΔH 631.1 - 750.2 = -119.1 kJ/mol